**Computed conformers (isolated molecules, atoms numbered as in the SMILES, hydrogens last, machine-learned potential, ±0.4 kJ/mol)**

OCC1=CCC1

conformer	shape	ΔE (kJ/mol)
1	H7-O1-C2-C3 54°; O1-C2-C3-C4 5°	0.00
2	H7-O1-C2-C3 180°; O1-C2-C3-C4 -180°	10.05

OC[C@H]1C=C([C@H]2CO2)C1

conformer	shape	ΔE (kJ/mol)
1	H10-O1-C2-C3 49°; O1-C2-C3-C4 -52°; C4-C5-C6-C7 152°	0.00
2	H10-O1-C2-C3 48°; O1-C2-C3-C4 -52°; C4-C5-C6-C7 -66°	3.33
3	H10-O1-C2-C3 61°; O1-C2-C3-C4 -173°; C4-C5-C6-C7 -67°	6.54
4	H10-O1-C2-C3 179°; O1-C2-C3-C4 -171°; C4-C5-C6-C7 -68°	6.64
5	H10-O1-C2-C3 -178°; O1-C2-C3-C4 71°; C4-C5-C6-C7 -66°	7.91

OC[C@H]1C=C(OC(F)(F)F)C1

conformer	shape	ΔE (kJ/mol)
1	H12-O1-C2-C3 52°; O1-C2-C3-C4 -53°; C4-C5-O6-C7 1°; C5-O6-C7-F8 -60°	0.00
2	H12-O1-C2-C3 -179°; O1-C2-C3-C4 -171°; C4-C5-O6-C7 2°; C5-O6-C7-F8 -180°	2.10
3	H12-O1-C2-C3 -67°; O1-C2-C3-C4 -168°; C4-C5-O6-C7 0°; C5-O6-C7-F8 -60°	2.80
4	H12-O1-C2-C3 -179°; O1-C2-C3-C4 70°; C4-C5-O6-C7 1°; C5-O6-C7-F8 -179°	3.13
5	H12-O1-C2-C3 -68°; O1-C2-C3-C4 71°; C4-C5-O6-C7 -178°; C5-O6-C7-F8 180°	5.55

OC[C@H]1C=C(S)C1

conformer	shape	ΔE (kJ/mol)
1	H8-O1-C2-C3 46°; O1-C2-C3-C4 -52°; C4-C5-S6-H13 -1°	0.00
2	H8-O1-C2-C3 -180°; O1-C2-C3-C4 -172°; C4-C5-S6-H13 0°	3.20
3	H8-O1-C2-C3 -179°; O1-C2-C3-C4 -171°; C4-C5-S6-H13 -179°	3.28
4	H8-O1-C2-C3 -65°; O1-C2-C3-C4 71°; C4-C5-S6-H13 1°	3.46
5	H8-O1-C2-C3 64°; O1-C2-C3-C4 68°; C4-C5-S6-H13 0°	4.41

OC[C@H]1C=C(c2ccc(Cl)cc2)C1

conformer	shape	ΔE (kJ/mol)
1	H14-O1-C2-C3 48°; O1-C2-C3-C4 -53°; C4-C5-C6-C7 -1°	0.00
2	H14-O1-C2-C3 -180°; O1-C2-C3-C4 -171°; C4-C5-C6-C7 -179°	2.75
3	H14-O1-C2-C3 -66°; O1-C2-C3-C4 72°; C4-C5-C6-C7 1°	2.91
4	H14-O1-C2-C3 -178°; O1-C2-C3-C4 -49°; C4-C5-C6-C7 0°	6.25
5	H14-O1-C2-C3 -52°; O1-C2-C3-C4 -42°; C4-C5-C6-C7 -179°	6.49

OCCC1=C[C@H](B(O)O)C1

conformer	shape	ΔE (kJ/mol)
1	H11-O1-C2-C3 -63°; O1-C2-C3-C4 -52°; C2-C3-C4-C5 108°; C5-C6-B7-O8 -45°; C6-B7-O8-H18 1°; hydrogen bond O8-H···O1 2.03 Å	0.00
2	H11-O1-C2-C3 53°; O1-C2-C3-C4 -65°; C2-C3-C4-C5 -13°; C5-C6-B7-O8 -27°; C6-B7-O8-H18 4°	17.77
3	H11-O1-C2-C3 179°; O1-C2-C3-C4 -178°; C2-C3-C4-C5 -123°; C5-C6-B7-O8 91°; C6-B7-O8-H18 -177°	29.75
4	H11-O1-C2-C3 180°; O1-C2-C3-C4 178°; C2-C3-C4-C5 116°; C5-C6-B7-O8 153°; C6-B7-O8-H18 178°	30.77